Calculated enthalpies of homolysis of NCCOC(=O)CCc1ccccc1 (isolated molecules, 298.15 K, ±2 kJ/mol):

bond	radicals formed	enthalpy of homolysis (kJ/mol)
C-N	amino radical, [NH2] + [CH2]COC(=O)CCc1ccccc1	369.5
C-C	[CH2]N + [CH2]OC(=O)CCc1ccccc1	353.0
C-O	[CH2]CN + [O]C(=O)CCc1ccccc1	384.9
C-O	NCC[O] + O=[C]CCc1ccccc1	424.3
C-C	NCCO[C]=O + [CH2]Cc1ccccc1	399.7
C-C	[CH2]C(=O)OCCN + benzyl radical, [CH2]c1ccccc1	317.1
C-C	[CH2]CC(=O)OCCN + phenyl radical, [c]1ccccc1	436.9
N-H	[NH]CCOC(=O)CCc1ccccc1 + hydrogen atom, [H]	424.2
C-H	N[CH]COC(=O)CCc1ccccc1 + hydrogen atom, [H]	378.1
C-H	NC[CH]OC(=O)CCc1ccccc1 + hydrogen atom, [H]	411.3
C-H	NCCOC(=O)[CH]Cc1ccccc1 + hydrogen atom, [H]	401.5
C-H	NCCOC(=O)C[CH]c1ccccc1 + hydrogen atom, [H]	376.3
C-H	NCCOC(=O)CCc1[c]cccc1 + hydrogen atom, [H]	470.8
C-H	NCCOC(=O)CCc1c[c]ccc1 + hydrogen atom, [H]	470.7
C-H	NCCOC(=O)CCc1cc[c]cc1 + hydrogen atom, [H]	473.1